Computed conformers (isolated molecules, atoms numbered as in the SMILES, hydrogens last, ±0.004 eV):

NC[C@H]1O[C@@H]1C(=O)O:

| conformer | shape | relative energy (eV) |
| --- | --- | --- |
| 1 | H9-N1-C2-C3 68°; N1-C2-C3-O4 -41°; O4-C5-C6-O7 176°; C5-C6-O8-H15 6°; hydrogen bond O8-H···O4 2.00 Å | 0.000 |
| 2 | H9-N1-C2-C3 -70°; N1-C2-C3-O4 80°; O4-C5-C6-O7 174°; C5-C6-O8-H15 6°; hydrogen bond O8-H···O4 2.01 Å | 0.024 |
| 3 | H9-N1-C2-C3 -55°; N1-C2-C3-O4 73°; O4-C5-C6-O7 -29°; C5-C6-O8-H15 178° | 0.051 |
| 4 | H9-N1-C2-C3 176°; N1-C2-C3-O4 79°; O4-C5-C6-O7 -27°; C5-C6-O8-H15 178° | 0.058 |
| 5 | H9-N1-C2-C3 -169°; N1-C2-C3-O4 -163°; O4-C5-C6-O7 -26°; C5-C6-O8-H15 177° | 0.081 |

NC[C@H]1O[C@H]1[C@H]1CO1:

| conformer | shape | relative energy (eV) |
| --- | --- | --- |
| 1 | H9-N1-C2-C3 -67°; N1-C2-C3-O4 80°; O4-C5-C6-C7 -34° | 0.000 |
| 2 | H9-N1-C2-C3 63°; N1-C2-C3-O4 72°; O4-C5-C6-C7 -171° | 0.005 |
| 3 | H9-N1-C2-C3 -162°; N1-C2-C3-O4 -143°; O4-C5-C6-C7 -23° | 0.010 |
| 4 | H9-N1-C2-C3 56°; N1-C2-C3-O4 -35°; O4-C5-C6-C7 -168° | 0.018 |
| 5 | H9-N1-C2-C3 -170°; N1-C2-C3-O4 -160°; O4-C5-C6-C7 -171° | 0.024 |

NC[C@H]1O[C@H]1[C@@H]1CO1:

| conformer | shape | relative energy (eV) |
| --- | --- | --- |
| 1 | H9-N1-C2-C3 -173°; N1-C2-C3-O4 -154°; O4-C5-C6-C7 -134° | 0.000 |
| 2 | H9-N1-C2-C3 -170°; N1-C2-C3-O4 -158°; O4-C5-C6-C7 -156° | 0.006 |
| 3 | H9-N1-C2-C3 -64°; N1-C2-C3-O4 78°; O4-C5-C6-C7 -114° | 0.007 |
| 4 | H9-N1-C2-C3 61°; N1-C2-C3-O4 70°; O4-C5-C6-C7 -3° | 0.023 |
| 5 | H9-N1-C2-C3 48°; N1-C2-C3-O4 -35°; O4-C5-C6-C7 -168°; hydrogen bond N1-H···O8 2.24 Å | 0.073 |

NC[C@H]1O[C@@H]1[C@H]1CO1:

| conformer | shape | relative energy (eV) |
| --- | --- | --- |
| 1 | H9-N1-C2-C3 63°; N1-C2-C3-O4 -43°; O4-C5-C6-C7 113° | 0.000 |
| 2 | H9-N1-C2-C3 178°; N1-C2-C3-O4 77°; O4-C5-C6-C7 110° | 0.011 |
| 3 | H9-N1-C2-C3 -54°; N1-C2-C3-O4 71°; O4-C5-C6-C7 112° | 0.015 |
| 4 | H9-N1-C2-C3 -64°; N1-C2-C3-O4 -162°; O4-C5-C6-C7 114° | 0.038 |

NC[C@H]1O[C@H]1c1ccc(Cl)cc1:

| conformer | shape | relative energy (eV) |
| --- | --- | --- |
| 1 | H13-N1-C2-C3 -169°; N1-C2-C3-O4 -159°; O4-C5-C6-C7 -3° | 0.000 |
| 2 | H13-N1-C2-C3 -63°; N1-C2-C3-O4 74°; O4-C5-C6-C7 178° | 0.010 |
| 3 | H13-N1-C2-C3 62°; N1-C2-C3-O4 69°; O4-C5-C6-C7 -180° | 0.013 |
| 4 | H13-N1-C2-C3 60°; N1-C2-C3-O4 -161°; O4-C5-C6-C7 -1° | 0.021 |
| 5 | H13-N1-C2-C3 -75°; N1-C2-C3-O4 -168°; O4-C5-C6-C7 176° | 0.056 |

NC[C@H]1O[C@@H]1c1ccc(Cl)cc1:

| conformer | shape | relative energy (eV) |
| --- | --- | --- |
| 1 | H13-N1-C2-C3 62°; N1-C2-C3-O4 -44°; O4-C5-C6-C7 162° | 0.000 |
| 2 | H13-N1-C2-C3 177°; N1-C2-C3-O4 77°; O4-C5-C6-C7 -21° | 0.026 |
| 3 | H13-N1-C2-C3 63°; N1-C2-C3-O4 72°; O4-C5-C6-C7 162° | 0.027 |
| 4 | H13-N1-C2-C3 -64°; N1-C2-C3-O4 -163°; O4-C5-C6-C7 162° | 0.058 |
| 5 | H13-N1-C2-C3 70°; N1-C2-C3-O4 -165°; O4-C5-C6-C7 160° | 0.058 |